Distorted molecules: computed positions (Å) and forces (eV/Å, ±0.009); atoms in the order of the SMILES, hydrogens last

N#CC/C=C\c1ccco1

Energy above the relaxed shape: 8.06 eV

atom x y z Fx Fy Fz
N1 4.24 2.13 -0.69 -9.47 -5.37 1.64
C2 3.09 1.47 -0.46 23.72 14.75 -6.59
C3 2.15 0.87 -0.07 -17.03 -13.75 5.44
C4 0.74 1.58 0.15 3.13 2.03 0.46
C5 -0.54 1.18 0.16 3.56 -2.87 -1.08
C6 -1.01 -0.24 -0.02 6.27 9.74 1.16
C7 -2.22 -0.50 0.17 -10.67 2.37 -0.49
C8 -2.16 -1.80 -0.01 -6.27 -12.54 0.05
C9 -0.97 -2.38 -0.12 0.23 6.20 0.33
O10 -0.18 -1.18 -0.05 3.61 -3.56 -1.00
H11 1.82 0.08 -0.95 0.88 1.20 1.89
H12 2.29 0.07 0.91 0.01 2.10 -2.48
H13 1.12 2.65 0.35 -1.75 -1.09 -0.28
H14 -1.18 1.95 0.22 -2.46 1.78 0.43
H15 -3.24 0.15 0.09 3.15 -1.46 0.54
H16 -2.99 -2.86 0.01 1.57 3.93 0.04
H17 -0.43 -3.21 -0.09 1.54 -3.45 -0.06

Bond to hydrogen, length, relaxed length, force on H away from its neighbour:
C3–H11 1.23 1.08 -2.36
C3–H12 1.27 1.09 -3.23
C4–H13 1.15 1.08 -1.64
C5–H14 1.00 1.07 2.96
C7–H15 1.21 1.07 -3.47
C8–H16 1.35 1.07 -4.06
C9–H17 0.99 1.07 3.73

C=C[C@H](N/C=C\CC(C)=O)C(N)=O

Energy above the relaxed shape: 0.55 eV

atom x y z Fx Fy Fz
C1 1.46 1.47 -2.83 0.01 0.00 -0.01
C2 0.80 2.27 -2.00 -0.01 0.00 -0.01
C3 0.51 1.96 -0.55 -0.02 0.02 -0.07
N4 0.86 0.61 -0.20 0.12 0.27 0.23
C5 1.07 0.28 1.12 0.70 2.86 2.15
C6 1.09 -0.96 1.64 0.06 0.18 0.19
C7 0.82 -2.19 0.80 -0.02 0.00 -0.04
C8 -0.66 -2.18 0.50 -0.04 0.01 -0.02
C9 -1.57 -2.85 1.48 0.01 0.00 0.02
O10 -1.09 -1.59 -0.48 0.02 -0.01 0.01
C11 -0.94 2.38 -0.28 -0.01 0.05 0.01
N12 -1.84 1.38 -0.12 -0.02 -0.01 -0.01
O13 -1.23 3.56 -0.23 0.02 -0.06 0.00
H14 1.86 0.52 -2.51 -0.01 0.00 0.00
H15 1.62 1.76 -3.86 0.00 -0.01 0.01
H16 0.42 3.23 -2.33 0.00 0.00 0.01
H17 1.10 2.64 0.07 0.01 -0.01 0.01
H18 0.44 -0.11 -0.77 -0.04 -0.06 0.02
H19 1.32 1.30 1.89 -0.81 -3.24 -2.47
H20 1.31 -1.07 2.69 -0.01 -0.01 -0.01
H21 1.37 -2.16 -0.14 0.01 0.00 -0.01
H22 1.10 -3.08 1.35 0.01 0.01 0.01
H23 -2.61 -2.58 1.28 0.01 0.00 0.00
H24 -1.30 -2.57 2.50 -0.01 0.00 -0.02
H25 -1.45 -3.93 1.39 0.00 0.01 0.00
H26 -2.81 1.65 -0.04 0.02 -0.01 0.00
H27 -1.61 0.41 -0.25 -0.01 0.02 0.00

Bond to hydrogen, length, relaxed length, force on H away from its neighbour:
C1–H14 1.08 1.08 0.00
C1–H15 1.08 1.08 -0.01
C2–H16 1.08 1.08 0.00
C3–H17 1.09 1.09 0.00
N4–H18 1.01 1.01 0.05
C5–H19 1.30 1.08 -4.15
C6–H20 1.08 1.08 -0.01
C7–H21 1.09 1.09 0.01
C7–H22 1.08 1.08 0.00
C9–H23 1.09 1.09 -0.01
C9–H24 1.09 1.09 -0.02
C9–H25 1.09 1.09 -0.01
N12–H26 1.01 1.01 -0.02
N12–H27 1.01 1.01 -0.02

CC#CCNC(=O)[C@H](N)NC(C)=O

Energy above the relaxed shape: 11.11 eV

atom x y z Fx Fy Fz
C1 1.57 3.97 2.95 13.97 3.96 10.41
C2 0.95 3.53 2.02 -8.76 -7.25 -18.88
C3 0.64 3.23 0.75 0.37 0.84 7.57
C4 -0.20 2.59 -0.27 5.43 13.41 -5.22
N5 -0.68 1.48 -0.32 -8.50 -17.32 6.05
C6 -0.30 0.26 -1.00 3.42 7.00 -2.95
O7 0.54 0.48 -2.01 -3.65 -2.11 4.28
C8 -0.92 -1.03 -0.59 -2.32 2.30 1.08
N9 -1.26 -1.08 0.88 2.15 -0.52 0.32
N10 -0.15 -1.94 -1.20 -5.64 -8.51 4.00
C11 -0.73 -3.45 -1.12 9.48 4.55 -5.48
C12 0.23 -4.40 -1.89 -10.75 -4.92 5.73
O13 -1.50 -3.73 -0.37 -6.59 -2.01 5.08
H14 1.22 4.72 3.48 -2.54 3.48 2.82
H15 2.66 4.65 2.65 -2.44 -1.70 0.03
H16 2.17 3.35 3.73 -1.44 0.18 -1.33
H17 -0.89 3.31 -0.91 0.56 0.08 2.08
H18 0.45 2.58 -1.16 0.92 0.09 -0.11
H19 -1.35 1.19 0.75 2.38 0.58 -4.26
H20 -1.98 -1.05 -0.90 0.27 0.17 -0.86
H21 -1.66 -1.99 1.00 -0.87 -0.22 -0.18
H22 -0.40 -1.25 1.44 -0.07 0.74 -0.44
H23 0.54 -1.86 -1.78 4.94 1.63 -4.27
H24 0.92 -4.02 -2.25 11.45 7.41 -5.30
H25 0.64 -5.12 -1.20 -0.56 -0.64 0.11
H26 -0.20 -4.78 -2.77 -1.20 -1.20 -0.30

Bond to hydrogen, length, relaxed length, force on H away from its neighbour:
C1–H14 0.98 1.09 5.08
C1–H15 1.32 1.09 -2.90
C1–H16 1.16 1.09 -1.73
C4–H17 1.18 1.10 -1.40
C4–H18 1.10 1.09 0.63
N5–H19 1.30 1.01 -4.88
C8–H20 1.10 1.10 -0.02
N9–H21 1.00 1.02 0.53
N9–H22 1.04 1.02 -0.42
N10–H23 0.90 1.00 6.65
C12–H24 0.87 1.08 14.58
C12–H25 1.08 1.09 0.28
C12–H26 1.05 1.08 1.18

CC#CCC(=O)OCCOC

Energy above the relaxed shape: 7.34 eV

atom x y z Fx Fy Fz
C1 4.84 1.36 -0.52 9.35 5.18 -1.11
C2 3.81 0.78 0.05 -1.51 -0.71 0.06
C3 2.89 0.15 0.39 -7.22 -4.93 3.25
C4 1.58 -0.78 0.97 0.22 7.55 -12.58
C5 0.25 -0.02 0.70 1.04 -1.37 5.49
O6 0.27 1.16 0.64 -1.65 0.86 -1.38
O7 -0.82 -0.88 1.25 1.69 3.19 -2.31
C8 -2.07 -0.03 1.38 7.24 5.14 -8.13
C9 -2.68 0.05 0.01 5.90 -1.03 2.12
O10 -2.87 -1.26 -0.28 -0.64 -1.02 -5.26
C11 -3.25 -1.14 -1.75 -7.34 -1.45 4.78
H12 5.89 1.14 0.12 -2.49 0.42 -1.38
H13 4.89 2.50 -0.57 -0.68 -1.02 0.91
H14 5.22 1.28 -1.54 -0.85 -1.43 -0.22
H15 1.74 -1.05 1.80 1.61 -3.46 10.66
H16 1.35 -1.47 0.26 0.89 -3.27 -1.64
H17 -2.38 -0.54 2.04 -5.83 -5.94 8.34
H18 -1.71 0.94 1.66 -0.20 0.52 0.59
H19 -3.51 0.57 0.22 -3.76 2.56 -0.64
H20 -1.83 0.46 -0.65 -1.93 0.23 0.80
H21 -3.69 -2.08 -2.06 0.73 -0.36 -0.09
H22 -2.87 -0.60 -2.51 3.14 1.68 -1.69
H23 -4.32 -0.50 -1.61 2.28 -1.35 -0.58

Bond to hydrogen, length, relaxed length, force on H away from its neighbour:
C1–H12 1.25 1.08 -2.87
C1–H13 1.14 1.09 -1.09
C1–H14 1.09 1.09 0.01
C4–H15 0.89 1.09 11.31
C4–H16 1.02 1.09 3.16
C8–H17 0.89 1.08 11.62
C8–H18 1.07 1.09 0.56
C9–H19 1.00 1.10 4.31
C9–H20 1.15 1.09 -1.80
C11–H21 1.08 1.08 0.04
C11–H22 1.01 1.10 3.36
C11–H23 1.25 1.10 -2.70

CC(=O)NC(=O)NO

Energy above the relaxed shape: 3.78 eV

atom x y z Fx Fy Fz
C1 1.99 -0.46 1.40 3.84 14.64 -3.66
C2 1.10 0.00 0.27 0.89 1.05 1.94
O3 1.31 0.82 -0.59 1.46 0.64 -0.88
N4 -0.07 -0.52 0.42 -7.13 -1.13 -1.64
C5 -1.38 -0.16 -0.34 10.33 3.41 -2.91
O6 -2.37 -0.53 0.08 -5.42 -1.55 1.28
N7 -1.02 0.63 -1.49 -12.08 -6.16 3.12
O8 -2.31 1.10 -2.11 6.48 2.27 -3.42
H9 2.90 -0.49 0.88 1.91 0.08 -0.37
H10 2.15 0.32 2.18 -0.67 -1.15 -0.48
H11 1.82 -1.30 1.55 -3.33 -13.73 3.94
H12 -0.46 -1.05 1.18 1.07 -0.27 0.58
H13 -0.27 1.07 -1.66 6.92 4.39 -1.37
H14 -2.89 0.74 -1.56 -4.26 -2.50 3.86

Bond to hydrogen, length, relaxed length, force on H away from its neighbour:
C1–H9 1.05 1.08 1.84
C1–H10 1.11 1.08 -1.24
C1–H11 0.87 1.10 14.59
N4–H12 1.01 1.01 0.17
N7–H13 0.89 1.01 8.30
O8–H14 0.88 0.97 6.27

OC/C=C/[C@H]1C[C@H]1CCO

Energy above the relaxed shape: 1.45 eV

atom x y z Fx Fy Fz
O1 0.40 2.81 -2.05 -0.92 -2.67 0.62
C2 0.15 3.00 -0.66 1.29 0.94 1.44
C3 0.73 1.90 0.27 5.36 5.30 -3.97
C4 0.07 0.98 0.79 -3.46 -4.61 2.49
C5 0.59 -0.24 1.41 1.26 -2.52 1.02
C6 -0.20 -1.17 2.36 -4.70 3.48 -6.35
C7 0.08 -1.69 0.92 1.66 1.92 1.83
C8 -0.93 -1.82 -0.19 0.62 3.23 -0.15
C9 -0.32 -1.76 -1.61 -2.17 2.18 0.49
O10 0.20 -0.46 -1.97 -0.43 -0.58 0.17
H11 0.11 1.85 -2.19 0.62 1.90 -0.22
H12 -0.89 3.12 -0.39 -0.69 -0.08 -0.38
H13 0.63 4.00 -0.43 -0.35 -0.98 -0.10
H14 1.89 1.91 0.28 -1.92 -0.13 0.18
H15 -1.00 0.96 0.68 -0.47 0.23 -0.07
H16 1.67 -0.24 1.68 -0.81 0.22 -0.56
H17 -1.29 -0.83 2.40 1.74 -0.69 0.58
H18 0.21 -1.62 3.13 1.98 -1.98 3.70
H19 0.92 -2.40 0.98 -0.47 0.14 -0.67
H20 -1.36 -2.74 -0.05 -1.52 -2.24 0.01
H21 -1.72 -0.99 -0.11 0.91 -1.29 -0.03
H22 0.45 -2.45 -1.65 1.80 -1.80 -0.38
H23 -1.11 -1.99 -2.34 0.56 0.04 0.24
H24 0.75 -0.16 -1.25 0.09 -0.04 0.11

Bond to hydrogen, length, relaxed length, force on H away from its neighbour:
O1–H11 1.01 0.96 -1.95
C2–H12 1.08 1.09 0.56
C2–H13 1.13 1.09 -1.03
C3–H14 1.16 1.09 -1.92
C4–H15 1.08 1.09 0.47
C5–H16 1.11 1.08 -0.92
C6–H17 1.14 1.09 -1.85
C6–H18 0.98 1.08 4.64
C7–H19 1.10 1.09 -0.49
C8–H20 1.03 1.09 2.65
C8–H21 1.15 1.10 -1.56
C9–H22 1.03 1.09 2.55
C9–H23 1.10 1.09 -0.57
O10–H24 0.95 0.96 0.12

C/N=C(\CC#N)CCF

Energy above the relaxed shape: 5.45 eV

atom x y z Fx Fy Fz
C1 1.63 1.87 -0.79 4.11 -7.93 -3.54
N2 0.84 0.53 -1.18 -0.44 -0.07 3.59
C3 0.25 -0.14 -0.17 2.99 4.43 -1.40
C4 0.26 0.29 1.38 -6.38 -6.11 -4.38
C5 1.16 -0.43 2.09 9.51 -7.60 6.14
N6 2.08 -1.13 2.65 -6.89 5.25 -4.05
C7 -0.48 -1.30 -0.57 -9.00 2.43 12.90
C8 -2.20 -0.92 -0.71 5.76 -2.61 -6.39
F9 -2.62 -0.30 0.31 -1.61 1.56 3.10
H10 2.28 1.69 0.04 0.55 -0.08 0.14
H11 2.13 2.04 -1.77 0.01 0.50 1.07
H12 0.95 2.46 -0.58 -5.81 5.86 1.71
H13 -0.90 0.01 1.63 2.81 0.39 -0.02
H14 0.29 1.22 1.58 0.61 7.36 0.91
H15 -0.07 -1.69 -1.26 4.49 -5.51 -9.36
H16 -0.65 -2.01 0.40 1.13 1.20 -2.30
H17 -1.98 -0.25 -1.64 -1.67 -0.82 1.36
H18 -2.62 -1.95 -0.95 -0.16 1.74 0.52

Bond to hydrogen, length, relaxed length, force on H away from its neighbour:
C1–H10 1.07 1.09 0.46
C1–H11 1.11 1.08 -0.86
C1–H12 0.92 1.09 8.40
C4–H13 1.22 1.09 -2.77
C4–H14 0.95 1.09 7.40
C7–H15 0.89 1.09 11.71
C7–H16 1.21 1.09 -2.70
C8–H17 1.17 1.09 -1.87
C8–H18 1.14 1.09 -1.63

CC(=O)O[C@H](O)[C@H](O)C[N+](=O)[O-]

Energy above the relaxed shape: 4.84 eV

atom x y z Fx Fy Fz
C1 -0.47 -2.85 -1.69 3.67 3.34 -8.72
C2 0.31 -1.56 -1.80 0.07 -1.30 4.00
O3 1.39 -1.40 -2.29 0.29 0.43 -1.53
O4 -0.13 -0.74 -0.79 -0.72 0.12 -0.30
C5 0.49 0.51 -0.75 0.84 0.13 3.12
O6 1.89 0.38 -0.18 -3.69 1.39 -0.15
C7 -0.21 1.50 0.25 -5.19 -13.20 -0.03
O8 0.28 2.57 0.35 2.77 12.62 -0.59
C9 -0.27 0.82 1.63 2.20 -6.43 1.09
N10 -0.98 1.53 2.61 -7.77 2.35 -0.75
O11 -0.54 1.92 3.63 1.58 0.16 1.23
O12 -2.30 1.77 2.32 4.48 -1.08 0.35
H13 -0.36 -3.37 -0.94 1.55 -4.04 7.70
H14 -0.05 -3.46 -2.51 -0.59 0.20 0.18
H15 -1.43 -2.70 -1.85 -4.69 0.77 -0.84
H16 0.41 0.82 -1.76 0.90 1.14 -0.86
H17 2.19 0.00 -0.96 2.29 -1.37 -1.89
H18 -1.23 1.51 0.05 -2.01 0.41 -1.21
H19 1.14 2.46 0.59 4.02 0.30 0.98
H20 -0.80 -0.39 1.66 1.57 3.80 -0.41
H21 0.77 0.67 2.15 -1.57 0.27 -1.38

Bond to hydrogen, length, relaxed length, force on H away from its neighbour:
C1–H13 0.92 1.08 8.75
C1–H14 1.10 1.08 -0.47
C1–H15 0.98 1.09 4.83
C5–H16 1.06 1.09 1.09
O6–H17 0.92 0.96 2.92
C7–H18 1.04 1.08 2.21
O8–H19 0.90 0.96 4.07
C9–H20 1.32 1.09 -4.12
C9–H21 1.17 1.08 -2.04